Calculated bonds broken and formed (isolated molecules, 298.15 K, bond dissociation enthalpies in kJ/mol, from a machine-learned potential, ±3 kJ/mol)

COC(=O)COC(=O)c1cccc(NC(C)=O)c1 + water (O) → CC(=O)Nc1cccc(C(=O)OCC(=O)O)c1 + methanol (CO): ΔH 22 kJ/mol
  broken: C-O in COC(=O)COC(=O)c1cccc(NC(C)=O)c1 420, O-H in water (O) 496
  formed: C-O in CC(=O)Nc1cccc(C(=O)OCC(=O)O)c1 456, O-H in methanol (CO) 438